A distorted molecule, computed positions (nm) and forces (kJ/mol/nm, ±9). Atoms in the order of the SMILES, hydrogens last

COc1ccc([C@H](CN)Cc2cccs2)cc1:

Energy above the relaxed shape: 885.5 kJ/mol

atom x y z Fx Fy Fz
C1 -0.0013 0.4644 -0.1351 -3225 -6437 -814
O2 0.0416 0.4061 -0.0111 -1993 -815 -1113
C3 -0.0068 0.2738 0.0001 10412 8373 12389
C4 -0.0657 0.2052 -0.0729 -11143 -10782 -15397
C5 -0.1036 0.0641 -0.0524 490 -738 -528
C6 -0.0490 0.0130 0.0656 -5881 -8757 -4673
C7 -0.0751 -0.1471 0.1029 -591 922 -4690
C8 -0.1516 -0.1692 0.2312 8346 -347 -511
N9 -0.2628 -0.1073 0.2056 -9095 5087 4544
C10 0.0540 -0.2239 0.0797 794 1480 3569
C11 0.1224 -0.2107 -0.0472 105 141 510
C12 0.1050 -0.2845 -0.1570 -4269 -5441 -648
C13 0.1851 -0.2531 -0.2626 1954 -112 -5353
C14 0.2643 -0.1403 -0.2348 402 -1662 -3133
S15 0.2457 -0.1036 -0.0782 777 2834 2519
C16 0.0249 0.0700 0.1493 5232 6069 5827
C17 0.0476 0.2070 0.1159 -130 -264 1524
H18 0.0263 0.5543 -0.1364 2923 6730 -118
H19 -0.1124 0.4753 -0.1628 893 -710 1348
H20 0.0335 0.4028 -0.2191 467 438 150
H21 -0.1004 0.2348 -0.1826 647 -41 2345
H22 -0.1572 -0.0200 -0.1350 1550 3097 2459
H23 -0.1503 -0.1823 0.0178 1299 604 1535
H24 -0.1470 -0.2727 0.2384 -1261 -2156 260
H25 -0.0797 -0.1429 0.3141 -759 559 -17
H26 -0.3205 -0.1194 0.3104 1116 783 -3710
H27 -0.2602 0.0069 0.1949 496 -3723 366
H28 0.0473 -0.3250 0.1082 -676 -1537 -118
H29 0.1170 -0.1904 0.1692 -4 -11 -1250
H30 0.0197 -0.3857 -0.1603 2639 3220 129
H31 0.1962 -0.3106 -0.3782 -686 1710 3704
H32 0.3322 -0.0900 -0.3079 -581 -519 1116
H33 0.0668 0.0194 0.2514 -973 1407 -2648
H34 0.0944 0.2684 0.1882 728 597 426